**Reaction enthalpies from bond strengths (calculated, gas phase, 298.15 K, bond dissociation enthalpies in kJ/mol, from a machine-learned potential, ±2 kJ/mol)**

CCNC(=O)NCF + methane, C → CNCF + CCNC=O
Broken: N-C in CCNC(=O)NCF 393.5, C-H in methane, C 438.0
Formed: N-C in CNCF 355.4, C-H in CCNC=O 393.9
ΔH = 831.5 - 749.3 = 82.2 kJ/mol